## Computed electron affinities of radicals (gas phase, 298.15 K, from a machine-learned potential, ±0.02 eV)

| radical | anion | electron affinity (eV) |
| --- | --- | --- |
| [CH2]C(=O)OCC[SiH3] | [CH2-]C(=O)OCC[SiH3] | 1.883 |
| [CH2]C(=O)OCCP(C)C | [CH2-]C(=O)OCCP(C)C | 1.924 |
| [CH2]C(=O)OCC[Si](C)(C)C | [CH2-]C(=O)OCC[Si](C)(C)C | 1.924 |